Bond lengths and angles, computed (gas phase, atoms numbered as in the SMILES, hydrogens last):

C[C@H]1C[C@H](/C=N/c2ccncn2)[C@@H]2C[C@H]3CNCC[C@H]3[C@@H]21

bond	length (Å)
C1-C2	1.524
C2-C3	1.533
C3-C4	1.524
C4-C5	1.488
C5=N6	1.276
N6-C7	1.405
C7:C8	1.394
C8:C9	1.381
C9:N10	1.339
N10:C11	1.329
C11:N12	1.334
C4-C13	1.550
C13-C14	1.542
C14-C15	1.526
C15-C16	1.523
C16-N17	1.458
N17-C18	1.458
C18-C19	1.521
C19-C20	1.527
C20-C21	1.541
C21-C2	1.541
N12:C7	1.334
C21-C13	1.559
C20-C15	1.534

angle	value (degrees)
C1-C2-C3	112.1
C1-C2-C21	112.1
C3-C2-C21	103.4
C2-C3-C4	103.5
C3-C4-C5	116.5
C3-C4-C13	103.9
C5-C4-C13	112.4
C4-C5-N6	122.5
C5-N6-C7	116.7
N6-C7-C8	118.6
N6-C7-N12	119.8
C8-C7-N12	121.6
C7-C8-C9	116.8
C8-C9-N10	122.7

C[C@H]1C[C@H](/C=N\c2ccncn2)[C@H]2C[C@H]3CNCC[C@@H]3[C@@H]21

bond	length (Å)
C1-C2	1.519
C2-C3	1.564
C3-C4	1.566
C4-C5	1.493
C5=N6	1.273
N6-C7	1.396
C7:C8	1.396
C8:C9	1.380
C9:N10	1.340
N10:C11	1.328
C11:N12	1.336
C4-C13	1.525
C13-C14	1.526
C14-C15	1.537
C15-C16	1.512
C16-N17	1.466
N17-C18	1.463
C18-C19	1.531
C19-C20	1.519
C20-C21	1.542
C21-C2	1.521
N12:C7	1.334
C21-C13	1.524
C20-C15	1.542

angle	value (degrees)
C1-C2-C3	112.9
C1-C2-C21	115.3
C3-C2-C21	101.0
C2-C3-C4	107.8
C3-C4-C5	112.2
C3-C4-C13	100.8
C5-C4-C13	113.0
C4-C5-N6	128.7
C5-N6-C7	120.2
N6-C7-C8	119.7
N6-C7-N12	118.5
C8-C7-N12	121.7
C7-C8-C9	116.7
C8-C9-N10	122.8

C[C@H]1C[C@H](/C=N\c2ccncn2)[C@H]2C[C@@H]3CNCC[C@H]3[C@H]21

bond	length (Å)
C1-C2	1.529
C2-C3	1.535
C3-C4	1.535
C4-C5	1.492
C5=N6	1.273
N6-C7	1.396
C7:C8	1.397
C8:C9	1.380
C9:N10	1.341
N10:C11	1.328
C11:N12	1.336
C4-C13	1.543
C13-C14	1.546
C14-C15	1.528
C15-C16	1.516
C16-N17	1.461
N17-C18	1.460
C18-C19	1.526
C19-C20	1.520
C20-C21	1.531
C21-C2	1.550
N12:C7	1.334
C21-C13	1.565
C20-C15	1.528

angle	value (degrees)
C1-C2-C3	109.4
C1-C2-C21	118.9
C3-C2-C21	101.2
C2-C3-C4	103.0
C3-C4-C5	112.5
C3-C4-C13	103.3
C5-C4-C13	112.1
C4-C5-N6	128.8
C5-N6-C7	120.6
N6-C7-C8	119.6
N6-C7-N12	118.7
C8-C7-N12	121.6
C7-C8-C9	116.7
C8-C9-N10	122.8

C[Si](C)(C)C(=O)C(=O)[Si](C)(C)C

bond	length (Å)
C1-Si2	1.864
Si2-C3	1.860
Si2-C4	1.864
Si2-C5	1.933
C5=O6	1.223
C5-C7	1.537
C7=O8	1.223
C7-Si9	1.933
Si9-C10	1.864
Si9-C11	1.860
Si9-C12	1.864

angle	value (degrees)
C1-Si2-C3	111.4
C1-Si2-C4	111.6
C1-Si2-C5	108.4
C3-Si2-C4	111.4
C3-Si2-C5	105.1
C4-Si2-C5	108.6
Si2-C5-O6	122.8
Si2-C5-C7	120.0
O6-C5-C7	117.2
C5-C7-O8	117.2
C5-C7-Si9	119.8
O8-C7-Si9	122.9
C7-Si9-C10	108.5
C7-Si9-C11	105.2

C[C@H](Oc1ccc2cccnc2c1)[C@H]1CC[C@H]2CCC[C@@H]2C1

bond	length (Å)
C1-C2	1.518
C2-O3	1.434
O3-C4	1.354
C4:C5	1.421
C5:C6	1.364
C6:C7	1.419
C7:C8	1.409
C8:C9	1.371
C9:C10	1.410
C10:N11	1.316
N11:C12	1.363
C12:C13	1.417
C2-C14	1.521
C14-C15	1.527
C15-C16	1.538
C16-C17	1.529
C17-C18	1.528
C18-C19	1.549
C19-C20	1.545
C20-C21	1.525
C21-C22	1.528
C13:C4	1.374
C22-C14	1.543
C12:C7	1.416
C21-C17	1.525

angle	value (degrees)
C1-C2-O3	109.4
C1-C2-C14	113.1
O3-C2-C14	106.4
C2-O3-C4	118.7
O3-C4-C5	114.0
O3-C4-C13	125.7
C5-C4-C13	120.3
C4-C5-C6	120.5
C5-C6-C7	120.7
C6-C7-C8	123.3
C6-C7-C12	118.7
C8-C7-C12	118.0
C7-C8-C9	119.1
C8-C9-C10	118.5

C[C@H](Oc1ccc2cccnc2c1)[C@H]1CC[C@@H]2CCC[C@H]2C1

bond	length (Å)
C1-C2	1.517
C2-O3	1.434
O3-C4	1.354
C4:C5	1.421
C5:C6	1.364
C6:C7	1.419
C7:C8	1.409
C8:C9	1.371
C9:C10	1.410
C10:N11	1.316
N11:C12	1.363
C12:C13	1.417
C2-C14	1.526
C14-C15	1.532
C15-C16	1.531
C16-C17	1.515
C17-C18	1.525
C18-C19	1.549
C19-C20	1.549
C20-C21	1.525
C21-C22	1.515
C13:C4	1.374
C22-C14	1.533
C12:C7	1.416
C21-C17	1.524

angle	value (degrees)
C1-C2-O3	110.1
C1-C2-C14	114.2
O3-C2-C14	106.8
C2-O3-C4	118.9
O3-C4-C5	113.9
O3-C4-C13	125.8
C5-C4-C13	120.3
C4-C5-C6	120.5
C5-C6-C7	120.7
C6-C7-C8	123.3
C6-C7-C12	118.7
C8-C7-C12	118.0
C7-C8-C9	119.1
C8-C9-C10	118.5